**Tautomers, calculated (gas phase, 298.15 K, from a machine-learned potential, ±1.7 kJ/mol)**

{"tautomer_a": "C=CC(CN(C)C)=NO", "tautomer_b": "C=CC(CN(C)C)N=O", "delta_h_a_to_b_kj_per_mol": 83, "delta_g_a_to_b_kj_per_mol": 80, "b_at_equilibrium": "<1"}